# Reaction thermochemistry (calculated, isolated molecules, 298.15 K, ±3 kJ/mol)

| reaction | type | reaction enthalpy (kJ/mol) | Gibbs energy of reaction (kJ/mol) |
| --- | --- | --- | --- |
| C[SiH2]c1ccncc1 + ClCl ⇌ ClC[SiH2]c1ccncc1 + Cl | chlorination of a saturated carbon | -101 | -98 |
| C[SiH2]c1ccncc1 + ClCl ⇌ C[SiH2]c1ccncc1Cl + Cl | chlorination of the aromatic ring | -126 | -123 |